# Computed reaction energies (isolated molecules, 298.15 K, ±1.7 to 5 kJ/mol)

reaction: type, reaction enthalpy (kJ/mol), ΔG (kJ/mol)
O=[N+]([O-])C(O)COP(=O)(O)O + ClCl = O=[N+]([O-])C(O)C(Cl)OP(=O)(O)O + Cl: chlorination of a saturated carbon, -98.1, -96.6
O=[N+]([O-])C(O)COP(=O)(O)O + ClCl = O=[N+]([O-])C(O)(Cl)COP(=O)(O)O + Cl: chlorination of a saturated carbon, -91.8, -91.8
O=[N+]([O-])C(O)COP(=O)(O)O = O=[N+]([O-])C=COP(=O)(O)O + O: loss of water, 86.5, 31.0
O=[N+]([O-])C(O)COP(=O)(O)O = O=C(COP(=O)(O)O)[N+](=O)[O-] + [H][H]: loss of hydrogen from the alcohol, 117.4, 76.0
CCc1cc(C(F)(F)F)no1 + O[N+](=O)[O-] = CCc1onc(C(F)(F)F)c1[N+](=O)[O-] + O: nitration of the aromatic ring with nitric acid, -89.4, -81.2
CCc1cc(C(F)(F)F)no1 + ClCl = CC(Cl)c1cc(C(F)(F)F)no1 + Cl: chlorination of a saturated carbon, -113.4, -109.6
CCc1cc(C(F)(F)F)no1 + ClCl = CCc1onc(C(F)(F)F)c1Cl + Cl: chlorination of the aromatic ring, -98.8, -96.6
CCc1cc(C(F)(F)F)no1 + ClCl = FC(F)(F)c1cc(CCCl)on1 + Cl: chlorination of a saturated carbon, -114.1, -110.5
CS(=O)(=O)C(N)C(=O)NCC(F)(F)F + C = CC(=O)NCC(F)(F)F + CS(=O)(=O)CN: exchange of groups with methane, 20.6, 2.7
CS(=O)(=O)C(N)C(=O)NCC(F)(F)F + C = CC(N)S(C)(=O)=O + O=CNCC(F)(F)F: exchange of groups with methane, 32.0, 18.5
CS(=O)(=O)C(N)C(=O)NCC(F)(F)F + ClCl = CS(=O)(=O)C(N)(Cl)C(=O)NCC(F)(F)F + Cl: chlorination of a saturated carbon, -108.7, -105.1
CS(=O)(=O)C(N)C(=O)NCC(F)(F)F + O = CS(=O)(=O)C(N)C(=O)O + NCC(F)(F)F: hydrolysis of the C(=O)-N bond, 31.2, 23.9
[SiH3]C1CS1 + ClCl = [SiH3]C1(Cl)CS1 + Cl: chlorination of a saturated carbon, -115.0, -113.0
[SiH3]C1CS1 + ClCl = [SiH3]C1SC1Cl + Cl: chlorination of a saturated carbon, -112.7, -111.2
[SiH3]C1CS1 + OO = O=S1CC1[SiH3] + O: oxidation of the sulfur atom with hydrogen peroxide, -212.4, -208.1
O=[N+]([O-])CP + 3 [H][H] = NCP + 2 O: reduction of the nitro group with hydrogen, -431.8, -417.0
O=[N+]([O-])CP + ClCl = O=[N+]([O-])C(P)Cl + Cl: chlorination of a saturated carbon, -94.5, -91.8
COc1cccc(C(=O)NCC(=O)O)c1 + O[N+](=O)[O-] = COc1cc(C(=O)NCC(=O)O)cc([N+](=O)[O-])c1 + O: nitration of the aromatic ring with nitric acid, -122.8, -116.3
COc1cccc(C(=O)NCC(=O)O)c1 + ClCl = COc1ccc(Cl)c(C(=O)NCC(=O)O)c1 + Cl: chlorination of the aromatic ring, -110.4, -107.1
COc1cccc(C(=O)NCC(=O)O)c1 = CNC(=O)c1cccc(OC)c1 + O=C=O: loss of carbon dioxide, -22.8, -70.1
COc1cccc(C(=O)NCC(=O)O)c1 + O = COc1cccc(C(=O)O)c1 + NCC(=O)O: hydrolysis of the C(=O)-N bond, 21.8, 13.7
NC(CCc1ccccc1)CCc1ccccc1 + ClCl = NC(Cl)(CCc1ccccc1)CCc1ccccc1 + Cl: chlorination of a saturated carbon, -150.7, -146.3
NC(CCc1ccccc1)CCc1ccccc1 + ClCl = NC(CCc1ccccc1)CCc1cccc(Cl)c1 + Cl: chlorination of the aromatic ring, -115.4, -114.8
NC(CCc1ccccc1)CCc1ccccc1 + ClCl = NC(CCc1ccccc1)CCc1ccc(Cl)cc1 + Cl: chlorination of the aromatic ring, -124.5, -120.3
NC(CCc1ccccc1)CCc1ccccc1 + O[N+](=O)[O-] = NC(CCc1ccccc1)CCc1ccc([N+](=O)[O-])cc1 + O: nitration of the aromatic ring with nitric acid, -133.1, -124.8
CP(C)C1=CC(=O)C=CC1=O + CN = CN=C1C=CC(=O)C=C1P(C)C + O: imine formation with methylamine, -14.0, -9.2
CP(C)C1=CC(=O)C=CC1=O + ClCl = CP(CCl)C1=CC(=O)C=CC1=O + Cl: chlorination of a saturated carbon, -120.4, -115.8
CP(C)C1=CC(=O)C=CC1=O + [H][H] = CP(C)C1=CC(O)C=CC1=O: hydrogenation of the C=O bond, -53.9, -17.7
CP(C)C1=CC(=O)C=CC1=O + CO = COC1(O)C=CC(=O)C=C1P(C)C: addition of methanol to the carbonyl group, -25.3, 30.1
C=C([SiH3])C1CC1 + ClCl = C=C([SiH3])C1CC1Cl + Cl: chlorination of a saturated carbon, -119.0, -117.0
C=C([SiH3])C1CC1 + Cl = CC([SiH3])(Cl)C1CC1: addition of hydrogen chloride to the C=C bond, -63.6, -16.5
C=C([SiH3])C1CC1 + [H][H] = CC([SiH3])C1CC1: hydrogenation of the C=C bond, -119.0, -82.5
C=C([SiH3])C1CC1 + BrBr = [SiH3]C(Br)(CBr)C1CC1: addition of bromine to the C=C bond, -116.3, -66.8
CSC(NC(=O)c1ccccc1)[N+](=O)[O-] + O[N+](=O)[O-] = CSC(NC(=O)c1ccccc1[N+](=O)[O-])[N+](=O)[O-] + O: nitration of the aromatic ring with nitric acid, -101.5, -94.5
CSC(NC(=O)c1ccccc1)[N+](=O)[O-] + C = CSC(NC=O)[N+](=O)[O-] + Cc1ccccc1: exchange of groups with methane, 41.1, 26.7
CSC(NC(=O)c1ccccc1)[N+](=O)[O-] + O = CSC(N)[N+](=O)[O-] + O=C(O)c1ccccc1: hydrolysis of the C(=O)-N bond, 5.6, -1.8
CSC(NC(=O)c1ccccc1)[N+](=O)[O-] + OO = CS(=O)C(NC(=O)c1ccccc1)[N+](=O)[O-] + O: oxidation of the sulfur atom with hydrogen peroxide, -214.0, -207.5
COc1ccc(C2C=C(c3ccco3)C2)cc1 + Cl = COc1ccc(C2CC(Cl)(c3ccco3)C2)cc1: addition of hydrogen chloride to the C=C bond, -62.3, -15.0
COc1ccc(C2C=C(c3ccco3)C2)cc1 + ClCl = COc1ccc(C2C=C(c3ccco3)C2)c(Cl)c1 + Cl: chlorination of the aromatic ring, -125.5, -122.3
COc1ccc(C2C=C(c3ccco3)C2)cc1 + ClCl = COc1ccc(C2C=C(c3ccco3)C2Cl)cc1 + Cl: chlorination of a saturated carbon, -131.5, -129.5
COc1ccc(C2C=C(c3ccco3)C2)cc1 + O[N+](=O)[O-] = COc1ccc(C2C=C(c3ccco3)C2)cc1[N+](=O)[O-] + O: nitration of the aromatic ring with nitric acid, -105.9, -99.4
NCCNC(=O)c1cccc(-c2ccccc2)c1 + ClCl = NCC(Cl)NC(=O)c1cccc(-c2ccccc2)c1 + Cl: chlorination of a saturated carbon, -127.4, -124.2
NCCNC(=O)c1cccc(-c2ccccc2)c1 + C = Cc1cccc(-c2ccccc2)c1 + NCCNC=O: exchange of groups with methane, 36.4, 21.9
NCCNC(=O)c1cccc(-c2ccccc2)c1 + O[N+](=O)[O-] = NCCNC(=O)c1cccc(-c2ccc([N+](=O)[O-])cc2)c1 + O: nitration of the aromatic ring with nitric acid, -127.8, -121.1
NCCNC(=O)c1cccc(-c2ccccc2)c1 + ClCl = NCCNC(=O)c1cc(-c2ccccc2)ccc1Cl + Cl: chlorination of the aromatic ring, -112.1, -109.4